**Conformers, calculated (isolated molecules, atoms numbered as in the SMILES, hydrogens last, machine-learned potential, ±0.1 kcal/mol)**

C=C/C=C(\B(O)O)C(=O)CN

conformer,shape,relative energy (kcal/mol)
1,C1-C2-C3-C4 180°; C3-C4-B5-O6 -173°; C4-B5-O6-H16 -1°; C4-B5-O7-H17 180°; C3-C4-C8-O9 171°; hydrogen bond O6-H···O9 1.80 Å,0.00
2,C1-C2-C3-C4 178°; C3-C4-B5-O6 13°; C4-B5-O6-H16 179°; C4-B5-O7-H17 0°; C3-C4-C8-O9 164°; hydrogen bond O7-H···O9 1.81 Å,1.42
3,C1-C2-C3-C4 178°; C3-C4-B5-O6 -163°; C4-B5-O6-H16 0°; C4-B5-O7-H17 180°; C3-C4-C8-O9 156°; hydrogen bond O6-H···O9 1.82 Å,2.40
4,C1-C2-C3-C4 -178°; C3-C4-B5-O6 -120°; C4-B5-O6-H16 177°; C4-B5-O7-H17 11°; C3-C4-C8-O9 9°,4.61

C=C/C=C(/B(O)O)C(=O)OC

conformer,shape,relative energy (kcal/mol)
1,C1-C2-C3-C4 179°; C3-C4-B5-O6 6°; C4-B5-O6-H16 -179°; C4-B5-O7-H17 1°; C3-C4-C8-O9 169°; hydrogen bond O7-H···O9 1.86 Å,0.00
2,C1-C2-C3-C4 -180°; C3-C4-B5-O6 -2°; C4-B5-O6-H16 180°; C4-B5-O7-H17 0°; C3-C4-C8-O9 5°,1.39
3,C1-C2-C3-C4 -43°; C3-C4-B5-O6 20°; C4-B5-O6-H16 -177°; C4-B5-O7-H17 2°; C3-C4-C8-O9 140°; hydrogen bond O7-H···O9 1.95 Å,5.15
4,C1-C2-C3-C4 -178°; C3-C4-B5-O6 167°; C4-B5-O6-H16 -178°; C4-B5-O7-H17 177°; C3-C4-C8-O9 -47°,8.46
5,C1-C2-C3-C4 179°; C3-C4-B5-O6 -171°; C4-B5-O6-H16 -179°; C4-B5-O7-H17 -178°; C3-C4-C8-O9 -116°,9.24

C=C/C=C(\B(O)O)C(=O)OC

conformer,shape,relative energy (kcal/mol)
1,C1-C2-C3-C4 -180°; C3-C4-B5-O6 0°; C4-B5-O6-H16 -180°; C4-B5-O7-H17 0°; C3-C4-C8-O9 -180°; hydrogen bond O7-H···O9 1.81 Å,0.00
2,C1-C2-C3-C4 179°; C3-C4-B5-O6 6°; C4-B5-O6-H16 180°; C4-B5-O7-H17 0°; C3-C4-C8-O9 -6°,2.58
3,C1-C2-C3-C4 174°; C3-C4-B5-O6 -31°; C4-B5-O6-H16 -7°; C4-B5-O7-H17 6°; C3-C4-C8-O9 -154°; hydrogen bond O7-H···O9 1.92 Å,4.91
4,C1-C2-C3-C4 175°; C3-C4-B5-O6 143°; C4-B5-O6-H16 7°; C4-B5-O7-H17 -6°; C3-C4-C8-O9 18°,6.50

C=C/C=C(/B(O)O)C(=O)P(C)C

conformer,shape,relative energy (kcal/mol)
1,C1-C2-C3-C4 177°; C3-C4-B5-O6 19°; C4-B5-O6-H17 -177°; C4-B5-O7-H18 2°; C3-C4-C8-O9 147°; hydrogen bond O7-H···O9 1.88 Å,0.00
2,C1-C2-C3-C4 178°; C3-C4-B5-O6 -4°; C4-B5-O6-H17 -178°; C4-B5-O7-H18 179°; C3-C4-C8-O9 51°,8.03
3,C1-C2-C3-C4 177°; C3-C4-B5-O6 -173°; C4-B5-O6-H17 180°; C4-B5-O7-H18 -177°; C3-C4-C8-O9 70°,8.32
4,C1-C2-C3-C4 178°; C3-C4-B5-O6 -169°; C4-B5-O6-H17 -178°; C4-B5-O7-H18 -176°; C3-C4-C8-O9 47°,9.65

C=C/C=C(\B(O)O)C(=O)c1ccncc1

conformer,shape,relative energy (kcal/mol)
1,C1-C2-C3-C4 179°; C3-C4-B5-O6 22°; C4-B5-O6-H20 180°; C4-B5-O7-H21 1°; C3-C4-C8-O9 150°; hydrogen bond O7-H···O9 1.85 Å,0.00
2,C1-C2-C3-C4 180°; C3-C4-B5-O6 30°; C4-B5-O6-H20 -178°; C4-B5-O7-H21 -3°; C3-C4-C8-O9 33°,6.33
3,C1-C2-C3-C4 -179°; C3-C4-B5-O6 6°; C4-B5-O6-H20 -178°; C4-B5-O7-H21 -6°; C3-C4-C8-O9 39°,6.37
4,C1-C2-C3-C4 179°; C3-C4-B5-O6 -29°; C4-B5-O6-H20 177°; C4-B5-O7-H21 178°; C3-C4-C8-O9 -40°,9.03

C=C/C=C(/Br)C(=O)C#N

conformer,shape,relative energy (kcal/mol)
1,C1-C2-C3-C4 180°; C3-C4-C6-O7 -1°,0.00
2,C1-C2-C3-C4 -180°; C3-C4-C6-O7 180°,0.93
3,C1-C2-C3-C4 48°; C3-C4-C6-O7 47°,6.10

13
C=C/C=C(/Br)C(=O)C#N conformer 1, 0.00 kcal/mol
C 2.3112 -1.3346 0.5643
C 1.1952 -0.8369 0.0099
C 0.3903 0.1184 0.7406
C -0.7524 0.7176 0.3401
Br -1.6082 1.9271 1.5105
C -1.4093 0.5000 -0.9656
O -0.9828 -0.2274 -1.8328
C -2.6717 1.2255 -1.2148
N -3.6632 1.7518 -1.4962
H 2.6281 -1.0335 1.5541
H 2.9264 -2.0490 0.0385
H 0.8834 -1.1379 -0.9768
H 0.7530 0.3788 1.7283

13
C=C/C=C(/Br)C(=O)C#N conformer 2, 0.93 kcal/mol
C -0.6331 -1.8454 -1.4936
C -0.0941 -0.8137 -0.8267
C -0.7483 -0.3063 0.3622
C -0.4038 0.7078 1.1886
Br -1.5137 1.0670 2.6693
C 0.7534 1.6174 1.1124
O 0.9694 2.5022 1.9073
C 1.7128 1.4510 0.0062
N 2.5080 1.3767 -0.8313
H -0.1619 -2.2431 -2.3793
H -1.5542 -2.3074 -1.1639
H 0.8243 -0.3751 -1.1800
H -1.6588 -0.8311 0.6289

13
C=C/C=C(/Br)C(=O)C#N conformer 3, 6.10 kcal/mol
C -0.0945 1.9753 0.0256
C -0.4146 1.2270 1.0824
C -0.8843 -0.1594 0.9969
C -0.3181 -1.1247 0.2636
Br -1.1007 -2.8357 0.1200
C 0.9728 -1.0031 -0.4698
O 1.9786 -0.5409 0.0027
C 0.9737 -1.5119 -1.8571
N 0.9837 -1.8566 -2.9620
H -0.1615 1.5889 -0.9828
H 0.2299 2.9978 0.1464
H -0.3905 1.6593 2.0752
H -1.7744 -0.4159 1.5590